## Vibrations (computed, isolated molecules, harmonic)

### CC(C)(CNN)n1cccc1, C8H15N3

Vibrational wavenumbers, cm⁻¹: 71, 93, 122, 184, 224, 234, 261, 291, 310, 346, 371, 382, 462, 468, 565, 586, 624, 656, 701, 737, 804, 838, 854, 883, 885, 888, 957, 965, 979, 1005, 1036, 1073, 1090, 1099, 1116, 1172, 1207, 1217, 1254, 1289, 1305, 1321, 1345, 1388, 1393, 1414, 1426, 1437, 1470, 1491, 1501, 1504, 1516, 1526, 1533, 1554, 1687, 2957, 3044, 3048, 3062, 3121, 3126, 3131, 3143, 3246, 3259, 3278, 3295, 3425, 3536, 3563
Zero-point energy: 606.2 kJ/mol
Entropy at 298.15 K (vibrations below 60 cm^-1 counted as 60): 425.0 J/(mol K)
Rotational constants (GHz): 1.454, 1.066, 0.842

### CC(C)(CNO)[C@]1(C#N)CCC[C@@H]2CCCN[C@H]2N1, C14H26N4O

Vibrational wavenumbers, cm⁻¹: 67, 72, 100, 129, 134, 142, 152, 179, 181, 206, 218, 231, 258, 271, 278, 300, 335, 344, 348, 357, 380, 397, 412, 420, 458, 485, 522, 531, 536, 557, 567, 611, 645, 680, 713, 800, 814, 843, 854, 866, 871, 887, 900, 903, 920, 945, 960, 962, 972, 992, 1010, 1024, 1032, 1044, 1069, 1075, 1094, 1096, 1114, 1125, 1127, 1154, 1174, 1195, 1217, 1229, 1233, 1245, 1258, 1259, 1276, 1292, 1311, 1328, 1339, 1351, 1366, 1371, 1382, 1386, 1394, 1398, 1400, 1403, 1410, 1419, 1430, 1447, 1468, 1481, 1486, 1490, 1492, 1493, 1498, 1502, 1505, 1507, 1516, 1519, 1551, 1570, 2259, 2992, 3008, 3016, 3024, 3024, 3026, 3032, 3037, 3040, 3046, 3055, 3058, 3070, 3079, 3082, 3096, 3107, 3109, 3110, 3115, 3133, 3136, 3455, 3463, 3509, 3531
Zero-point energy: 1063.9 kJ/mol
Entropy at 298.15 K (vibrations below 60 cm^-1 counted as 60): 559.4 J/(mol K)
Rotational constants (GHz): 0.578, 0.341, 0.269

### CC(C)(CNO)[C@]1(C#N)CCC[C@@H]2CCCN[C@@H]2N1, C14H26N4O

Vibrational wavenumbers, cm⁻¹: 51, 73, 79, 100, 118, 140, 152, 178, 190, 218, 231, 236, 265, 287, 295, 308, 318, 328, 342, 349, 370, 392, 399, 414, 430, 442, 463, 494, 519, 554, 573, 586, 600, 650, 713, 744, 760, 784, 824, 853, 864, 884, 894, 898, 924, 932, 951, 966, 970, 994, 1003, 1017, 1030, 1042, 1058, 1069, 1087, 1102, 1122, 1138, 1153, 1164, 1180, 1199, 1201, 1214, 1231, 1246, 1252, 1260, 1267, 1303, 1310, 1328, 1333, 1345, 1361, 1371, 1377, 1380, 1387, 1394, 1397, 1401, 1408, 1418, 1428, 1432, 1465, 1476, 1484, 1488, 1491, 1495, 1498, 1501, 1503, 1508, 1516, 1518, 1520, 1536, 2254, 2959, 3017, 3020, 3025, 3030, 3032, 3034, 3037, 3040, 3044, 3048, 3067, 3073, 3076, 3082, 3090, 3094, 3100, 3106, 3110, 3127, 3165, 3486, 3534, 3543, 3836
Zero-point energy: 1061.9 kJ/mol
Entropy at 298.15 K (vibrations below 60 cm^-1 counted as 60): 567.8 J/(mol K)
Rotational constants (GHz): 0.543, 0.336, 0.273